## Electron affinities of radicals, calculated (isolated molecules, 298.15 K, from a machine-learned potential, ±2 kJ/mol)

radical: anion, electron affinity (kJ/mol)
NNC1CSCC1[N]c1nc(C(=O)CC(=O)O)no1: NNC1CSCC1[N-]c1nc(C(=O)CC(=O)O)no1, 354.4
NNC1CSCC1Nc1nc(C(=O)[CH]C(=O)O)no1: NNC1CSCC1Nc1nc(C(=O)[CH-]C(=O)O)no1, 324.6
NNC1CSCC1Nc1nc(C(=O)CC([O])=O)no1: NNC1CSCC1Nc1nc(C(=O)CC(=O)[O-])no1, 426.9
[NH]NC1CSCCCN1: [NH-]NC1CSCCCN1, 28.5
N[N]C1CSCCCN1: N[N-]C1CSCCCN1, 48.2
NNC1CSCCC[N]1: NNC1CSCCC[N-]1, 130.1
[NH]NC1Cc2nonc21: [NH-]NC1Cc2nonc21, 84.6
[NH]NC1NCCC(C(=O)O)CS1: [NH-]NC1NCCC(C(=O)O)CS1, 57.8
NNC1NCC[C](C(=O)O)CS1: NNC1NCC[C-](C(=O)O)CS1, 187.1
NNC1NCCC(C([O])=O)CS1: NNC1NCCC(C(=O)[O-])CS1, 352.0
[NH]NC1NCCN1: [NH-]NC1NCCN1, 50.9
N[N]C1NCCN1: N[N-]C1NCCN1, 42.2
NNC1[N]CCN1: NNC1[N-]CCN1, 133.9
[NH]NC1OCSC1NO: [NH-]NC1OCSC1NO, 60.9
NNC1OCSC1N[O]: NNC1OCSC1N[O-], 110.6
[NH]NC1SCOC1C=O: [NH-]NC1SCOC1C=O, 84.4
NNC1SCO[C]1C=O: NNC1SCO[C-]1C=O, 181.7
NNC1C2=C(CCC(OC(F)(F)F)C1NO)[N]N=N2: NNC1c2nn[n-]c2CCC(OC(F)(F)F)C1NO, 379.6
NNC1c2nn[nH]c2CCC(OC(F)(F)F)C1[N]O: NNC1c2nn[nH]c2CCC(OC(F)(F)F)C1[N-]O, 104.0
NNC1c2nn[nH]c2CCC(OC(F)(F)F)C1N[O]: NNC1c2nn[nH]c2CCC(OC(F)(F)F)C1N[O-], 110.3